## Calculated bond strengths (isolated molecules, 298.15 K, some bonds left out, machine-learned potential, ±0.6 kcal/mol)

### Cc1ccc(-c2ccc(CO)o2)cc1

{"bond": "C-C", "radicals_formed": "Cc1cc[c]cc1 + OCc1cc[c]o1", "bond_dissociation_enthalpy_kcal_per_mol": 128.1}
{"bond": "C-H", "radicals_formed": "Cc1ccc(-c2c[c]c(CO)o2)cc1 + [H] (hydrogen atom)", "bond_dissociation_enthalpy_kcal_per_mol": 120.0}
{"bond": "C-H", "radicals_formed": "Cc1ccc(-c2[c]cc(CO)o2)cc1 + [H] (hydrogen atom)", "bond_dissociation_enthalpy_kcal_per_mol": 119.5}
{"bond": "C-H", "radicals_formed": "Cc1c[c]c(-c2ccc(CO)o2)cc1 + [H] (hydrogen atom)", "bond_dissociation_enthalpy_kcal_per_mol": 112.6}
{"bond": "C-H", "radicals_formed": "Cc1[c]cc(-c2ccc(CO)o2)cc1 + [H] (hydrogen atom)", "bond_dissociation_enthalpy_kcal_per_mol": 112.6}
{"bond": "C-C", "radicals_formed": "Cc1ccc(-c2cc[c]o2)cc1 + [CH2]O", "bond_dissociation_enthalpy_kcal_per_mol": 108.0}
{"bond": "O-H", "radicals_formed": "Cc1ccc(-c2ccc(C[O])o2)cc1 + [H] (hydrogen atom)", "bond_dissociation_enthalpy_kcal_per_mol": 106.1}
{"bond": "C-C", "radicals_formed": "[CH3] (methyl radical) + OCc1ccc(-c2cc[c]cc2)o1", "bond_dissociation_enthalpy_kcal_per_mol": 103.7}
{"bond": "C-H", "radicals_formed": "[CH2]c1ccc(-c2ccc(CO)o2)cc1 + [H] (hydrogen atom)", "bond_dissociation_enthalpy_kcal_per_mol": 87.9}
{"bond": "C-H", "radicals_formed": "Cc1ccc(-c2ccc([CH]O)o2)cc1 + [H] (hydrogen atom)", "bond_dissociation_enthalpy_kcal_per_mol": 79.4}
{"bond": "C-O", "radicals_formed": "[CH2]c1ccc(-c2ccc(C)cc2)o1 + [OH] (hydroxyl radical)", "bond_dissociation_enthalpy_kcal_per_mol": 75.6}

### COC(=O)c1nc(O)cc(C2CC2)n1

{"bond": "C-O", "radicals_formed": "COC(=O)c1n[c]cc(C2CC2)n1 + [OH] (hydroxyl radical)", "bond_dissociation_enthalpy_kcal_per_mol": 116.6}
{"bond": "C-H", "radicals_formed": "COC(=O)c1nc(O)[c]c(C2CC2)n1 + [H] (hydrogen atom)", "bond_dissociation_enthalpy_kcal_per_mol": 116.2}
{"bond": "C-C", "radicals_formed": "COC(=O)c1n[c]cc(O)n1 + [CH]1CC1", "bond_dissociation_enthalpy_kcal_per_mol": 113.5}
{"bond": "C-H", "radicals_formed": "COC(=O)c1nc(O)cc(C2[CH]C2)n1 + [H] (hydrogen atom)", "bond_dissociation_enthalpy_kcal_per_mol": 109.2}
{"bond": "O-H", "radicals_formed": "COC(=O)c1nc([O])cc(C2CC2)n1 + [H] (hydrogen atom)", "bond_dissociation_enthalpy_kcal_per_mol": 104.7}
{"bond": "C-H", "radicals_formed": "COC(=O)c1nc(O)cc([C]2CC2)n1 + [H] (hydrogen atom)", "bond_dissociation_enthalpy_kcal_per_mol": 103.1}
{"bond": "C-H", "radicals_formed": "[CH2]OC(=O)c1nc(O)cc(C2CC2)n1 + [H] (hydrogen atom)", "bond_dissociation_enthalpy_kcal_per_mol": 99.1}
{"bond": "C-O", "radicals_formed": "C[O] (methoxy radical) + O=[C]c1nc(O)cc(C2CC2)n1", "bond_dissociation_enthalpy_kcal_per_mol": 98.9}
{"bond": "C-C", "radicals_formed": "CO[C]=O + Oc1cc(C2CC2)n[c]n1", "bond_dissociation_enthalpy_kcal_per_mol": 98.0}
{"bond": "C-O", "radicals_formed": "[CH3] (methyl radical) + [O]C(=O)c1nc(O)cc(C2CC2)n1", "bond_dissociation_enthalpy_kcal_per_mol": 86.2}

### NC(O)([SiH3])CO

{"bond": "O-H", "radicals_formed": "NC(O)([SiH3])C[O] + [H] (hydrogen atom)", "bond_dissociation_enthalpy_kcal_per_mol": 105.7}
{"bond": "N-H", "radicals_formed": "[NH]C(O)([SiH3])CO + [H] (hydrogen atom)", "bond_dissociation_enthalpy_kcal_per_mol": 98.0}
{"bond": "C-O", "radicals_formed": "[CH2]C(N)(O)[SiH3] + [OH] (hydroxyl radical)", "bond_dissociation_enthalpy_kcal_per_mol": 94.1}
{"bond": "C-H", "radicals_formed": "NC(O)([SiH3])[CH]O + [H] (hydrogen atom)", "bond_dissociation_enthalpy_kcal_per_mol": 92.1}
{"bond": "Si-H", "radicals_formed": "NC(O)([SiH2])CO + [H] (hydrogen atom)", "bond_dissociation_enthalpy_kcal_per_mol": 91.9}
{"bond": "C-O", "radicals_formed": "N[C]([SiH3])CO + [OH] (hydroxyl radical)", "bond_dissociation_enthalpy_kcal_per_mol": 86.3}
{"bond": "C-N", "radicals_formed": "[NH2] (amino radical) + OC[C](O)[SiH3]", "bond_dissociation_enthalpy_kcal_per_mol": 80.6}
{"bond": "C-C", "radicals_formed": "N[C](O)[SiH3] + [CH2]O", "bond_dissociation_enthalpy_kcal_per_mol": 77.6}
{"bond": "C-Si", "radicals_formed": "N[C](O)CO + [SiH3]", "bond_dissociation_enthalpy_kcal_per_mol": 75.2}